Calculated enthalpies of isomers (isolated molecules, 298.15 K, from a machine-learned potential, ±0.2 kcal/mol)

C10H13NO2S

isomer                     relative enthalpy (kcal/mol)
CS(=O)(=O)C/C=N/Cc1ccccc1  0.0
CS(=O)(=O)C/C=N\Cc1ccccc1  3.7

C13H18N2O

isomer                                 relative enthalpy (kcal/mol)
CN(C)[C@@H]1CC[C@H](c2ccc(N)cc2)C1=O   0.0
CN(C)[C@@H]1CC[C@@H](c2ccc(N)cc2)C1=O  0.5